# Calculated bond dissociation enthalpy by substituent (gas phase, 298.15 K, ±0.5 kcal/mol)

substituent	molecule	product	bond dissociation enthalpy (kcal/mol)
H	CC=C=CC1CCC1	CC=C=[C]C1CCC1 + [H]	87.5
hydroxymethyl	OCCC=C=CC1CCC1	OCCC=C=[C]C1CCC1 + [H]	87.3
methoxy	COCC=C=CC1CCC1	COCC=C=[C]C1CCC1 + [H]	88.0
2-hydroxyethyl	OCCCC=C=CC1CCC1	OCCCC=C=[C]C1CCC1 + [H]	86.2
dimethylphosphino	CP(C)CC=C=CC1CCC1	CP(C)CC=C=[C]C1CCC1 + [H]	86.5
tert-butyl	CC(C)(C)CC=C=CC1CCC1	CC(C)(C)CC=C=[C]C1CCC1 + [H]	87.5
4-methoxyphenyl	COc1ccc(CC=C=CC2CCC2)cc1	COc1ccc(CC=C=[C]C2CCC2)cc1 + [H]	88.0

substituent	molecule	product	bond dissociation enthalpy (kcal/mol)
carboxy	O=C(O)CP[N+](=O)[O-]	[CH2]C(=O)O + O=[N+]([O-])[PH]	71.1
H	CP[N+](=O)[O-]	[CH3] + O=[N+]([O-])[PH]	77.3
cyano	N#CCP[N+](=O)[O-]	[CH2]C#N + O=[N+]([O-])[PH]	65.5
isopropenyl	C=C(C)CP[N+](=O)[O-]	[CH2]C(=C)C + O=[N+]([O-])[PH]	63.7
chloromethyl	O=[N+]([O-])PCCCl	O=[N+]([O-])[PH] + [CH2]CCl	75.3
isopropyl	CC(C)CP[N+](=O)[O-]	[CH2]C(C)C + O=[N+]([O-])[PH]	76.5
2-thienyl	O=[N+]([O-])PCc1cccs1	O=[N+]([O-])[PH] + [CH2]c1cccs1	61.8
benzyl	O=[N+]([O-])PCCc1ccccc1	O=[N+]([O-])[PH] + [CH2]Cc1ccccc1	77.9

substituent	molecule	product	bond dissociation enthalpy (kcal/mol)
4-methylphenyl	Cc1ccc(CC(F)[SiH3])cc1	Cc1ccc(C[C](F)[SiH3])cc1 + [H]	93.1
tert-butyl	CC(C)(C)CC(F)[SiH3]	CC(C)(C)C[C](F)[SiH3] + [H]	90.9
dimethylamino	CN(C)CC(F)[SiH3]	CN(C)C[C](F)[SiH3] + [H]	93.4
H	CC(F)[SiH3]	C[C](F)[SiH3] + [H]	92.1
dimethylphosphino	CP(C)CC(F)[SiH3]	CP(C)C[C](F)[SiH3] + [H]	90.7
cyclopropyl	FC([SiH3])CC1CC1	F[C]([SiH3])CC1CC1 + [H]	92.8